Computed bonds broken and formed (gas phase, 298.15 K, bond dissociation enthalpies in kJ/mol, ±1.9 kJ/mol)

COCC(Cl)Cl + chlorine (ClCl) → hydrogen chloride (Cl) + ClCOCC(Cl)Cl
Broken: H-C in COCC(Cl)Cl 404.9, Cl-Cl in chlorine (ClCl) 242.0
Formed: H-Cl in hydrogen chloride (Cl) 431.1, C-Cl in ClCOCC(Cl)Cl 348.4
ΔH = 646.9 - 779.5 = -132.6 kJ/mol